Proton affinities, computed (isolated molecules, 298.15 K, ±2 kJ/mol)

**CN=C(C#N)Cc1ccc(Cl)cc1**

| ion formed | atom | proton affinity (kJ/mol) |
| --- | --- | --- |
| C[NH+]=C(C#N)Cc1ccc(Cl)cc1 | N | 890 |
| CN=C(C#[NH+])Cc1ccc(Cl)cc1 | N | 789 |

**SC1CCC(Cl)C(Br)C1**

| ion formed | atom | proton affinity (kJ/mol) |
| --- | --- | --- |
| [SH2+]C1CCC(Cl)C(Br)C1 | S | 801 |

**N#Cc1cccc(CCS)c1**

| ion formed | atom | proton affinity (kJ/mol) |
| --- | --- | --- |
| [NH+]#Cc1cccc(CCS)c1 | N | 822 |
| N#Cc1cccc(CC[SH2+])c1 | S | 790 |

**CC(=O)N1CCC(S)CC1=O**

| ion formed | atom | proton affinity (kJ/mol) |
| --- | --- | --- |
| CC(=[OH+])N1CCC(S)CC1=O | O | 897 |
| CC(=O)N1CCC(S)CC1=[OH+] | O | 863 |
| CC(=O)N1CCC([SH2+])CC1=O | S | 771 |